Calculated conformers (gas phase, atoms numbered as in the SMILES, hydrogens last, machine-learned potential, ±0.4 kJ/mol):

N[C@@H]1C[C@]2(CC(=O)c3ccccc3)SCCC[C@@H]2N1:

conformer,shape,ΔE (kJ/mol)
1,H20-N1-C2-C3 178°; C3-C4-C5-C6 60°; C4-C5-C6-O7 -2°; C5-C6-C8-C9 -180°; C3 on C4 equatorial; C5 on C4 axial; N19 on C18 axial,0.00
2,H20-N1-C2-C3 -180°; C3-C4-C5-C6 -66°; C4-C5-C6-O7 71°; C5-C6-C8-C9 160°; C3 on C4 equatorial; C5 on C4 axial; N19 on C18 axial,1.00
3,H20-N1-C2-C3 67°; C3-C4-C5-C6 56°; C4-C5-C6-O7 81°; C5-C6-C8-C9 7°; C3 on C4 equatorial; C5 on C4 axial; N19 on C18 axial,1.25
4,H20-N1-C2-C3 179°; C3-C4-C5-C6 -57°; C4-C5-C6-O7 13°; C5-C6-C8-C9 177°; C3 on C4 equatorial; C5 on C4 axial; N19 on C18 axial,2.10
5,H20-N1-C2-C3 -179°; C3-C4-C5-C6 -89°; C4-C5-C6-O7 -107°; C5-C6-C8-C9 26°; C3 on C4 equatorial; C5 on C4 axial; N19 on C18 axial,2.39

N[C@@H]1C[C@]2(CC(=O)c3ccccc3)SCCC[C@H]2N1:

conformer,shape,ΔE (kJ/mol)
1,H20-N1-C2-C3 177°; C3-C4-C5-C6 -71°; C4-C5-C6-O7 74°; C5-C6-C8-C9 155°; C3 on C4 equatorial; C5 on C4 axial; N19 on C18 equatorial,0.00
2,H20-N1-C2-C3 62°; C3-C4-C5-C6 -58°; C4-C5-C6-O7 81°; C5-C6-C8-C9 162°; C3 on C4 equatorial; C5 on C4 axial; N19 on C18 equatorial,1.33
3,H20-N1-C2-C3 61°; C3-C4-C5-C6 -73°; C4-C5-C6-O7 71°; C5-C6-C8-C9 156°; C3 on C4 equatorial; C5 on C4 axial; N19 on C18 equatorial,1.58
4,H20-N1-C2-C3 63°; C3-C4-C5-C6 -54°; C4-C5-C6-O7 81°; C5-C6-C8-C9 167°; C3 on C4 equatorial; C5 on C4 axial; N19 on C18 equatorial,3.77
5,H20-N1-C2-C3 36°; C3-C4-C5-C6 -63°; C4-C5-C6-O7 8°; C5-C6-C8-C9 174°; C3 on C4 equatorial; C5 on C4 axial; N19 on C18 equatorial,4.46

N#CC[P@@H]Cc1ccc(Cl)cc1:

conformer,shape,ΔE (kJ/mol)
1,C2-C3-P4-C5 -47°; C3-P4-C5-C6 -67°; P4-C5-C6-C7 105°,0.00
2,C2-C3-P4-C5 66°; C3-P4-C5-C6 48°; P4-C5-C6-C7 -98°,2.69
3,C2-C3-P4-C5 -47°; C3-P4-C5-C6 163°; P4-C5-C6-C7 -96°,6.03
4,C2-C3-P4-C5 -168°; C3-P4-C5-C6 48°; P4-C5-C6-C7 76°,10.34
5,C2-C3-P4-C5 69°; C3-P4-C5-C6 168°; P4-C5-C6-C7 85°,11.64

CN1C[C@@](S)(NC(=O)c2cnns2)C[C@H]1CCO:

conformer,shape,ΔE (kJ/mol)
1,C3-C4-S5-H24 179°; C3-C4-N6-C7 175°; C4-N6-C7-O8 3°; N6-C7-C9-C10 -155°; C14-C15-C16-C17 61°; hydrogen bond O18-H···N2 1.90 Å,0.00
2,C3-C4-S5-H24 179°; C3-C4-N6-C7 174°; C4-N6-C7-O8 7°; N6-C7-C9-C10 168°; C14-C15-C16-C17 62°,19.89
3,C3-C4-S5-H24 65°; C3-C4-N6-C7 -65°; C4-N6-C7-O8 2°; N6-C7-C9-C10 160°; C14-C15-C16-C17 -62°,21.91
4,C3-C4-S5-H24 65°; C3-C4-N6-C7 -65°; C4-N6-C7-O8 2°; N6-C7-C9-C10 175°; C14-C15-C16-C17 -63°,22.96
5,C3-C4-S5-H24 -166°; C3-C4-N6-C7 62°; C4-N6-C7-O8 3°; N6-C7-C9-C10 178°; C14-C15-C16-C17 179°; hydrogen bond O18-H···N2 1.95 Å,28.07

C=C/C=C(/CC=C)C(=O)C(N)=O:

conformer,shape,ΔE (kJ/mol)
1,C1-C2-C3-C4 -180°; C3-C4-C5-C6 124°; C4-C5-C6-C7 114°; C3-C4-C8-O9 -37°; C4-C8-C10-N11 165°,0.00
2,C1-C2-C3-C4 179°; C3-C4-C5-C6 -119°; C4-C5-C6-C7 14°; C3-C4-C8-O9 36°; C4-C8-C10-N11 -166°,1.44
3,C1-C2-C3-C4 -179°; C3-C4-C5-C6 110°; C4-C5-C6-C7 -10°; C3-C4-C8-O9 136°; C4-C8-C10-N11 164°,3.91
4,C1-C2-C3-C4 179°; C3-C4-C5-C6 -29°; C4-C5-C6-C7 119°; C3-C4-C8-O9 35°; C4-C8-C10-N11 -166°,4.56
5,C1-C2-C3-C4 -180°; C3-C4-C5-C6 127°; C4-C5-C6-C7 -114°; C3-C4-C8-O9 -34°; C4-C8-C10-N11 168°,5.61

C=C/C=C(\CC=C)C(=O)C(N)=O:

conformer,shape,ΔE (kJ/mol)
1,C1-C2-C3-C4 179°; C3-C4-C5-C6 88°; C4-C5-C6-C7 -7°; C3-C4-C8-O9 168°; C4-C8-C10-N11 162°,0.00
2,C1-C2-C3-C4 180°; C3-C4-C5-C6 -89°; C4-C5-C6-C7 121°; C3-C4-C8-O9 167°; C4-C8-C10-N11 163°,0.32
3,C1-C2-C3-C4 179°; C3-C4-C5-C6 -85°; C4-C5-C6-C7 -114°; C3-C4-C8-O9 171°; C4-C8-C10-N11 164°,1.54
4,C1-C2-C3-C4 180°; C3-C4-C5-C6 -117°; C4-C5-C6-C7 -114°; C3-C4-C8-O9 24°; C4-C8-C10-N11 -161°,6.96